Calculated isomers (isolated molecules, 298.15 K)

C13H11NO3 (±3 kJ/mol):

| isomer | ΔH relative to the lowest isomer listed (kJ/mol) |
| --- | --- |
| CC#C[C@H](C=O)/C=C/c1ccc([N+](=O)[O-])cc1 | 449 |
| O=[N+]([O-])c1ccc(/C=C/Cc2ccco2)cc1 | 323 |
| O=C(Cc1ccco1)O/N=C/c1ccccc1 | 165 |
| N#Cc1ccc(CC(=O)C(=O)C[C@H]2CO2)cc1 | 137 |
| C#CCCOC(=O)OCc1ccc(C#N)cc1 | 133 |
| O=C(Cc1ccco1)/N=C/Oc1ccccc1 | 75 |
| C=CO[C@H](/C=C\C(=O)O)c1ccc(C#N)cc1 | 74 |
| C=C[C@H](O/C=C/C(=O)O)c1ccc(C#N)cc1 | 68 |
| COC(=O)[C@H](C=O)/C=C/c1ccc(C#N)cc1 | 52 |
| CC(=O)O[C@H](C=O)/C=C/c1ccc(C#N)cc1 | 36 |
| CC(=O)CC(=O)C(=O)Cc1ccc(C#N)cc1 | 12 |
| C=CCC(=O)OC(=O)Cc1ccc(C#N)cc1 | 0 |

C4H7BrO (±0.7 kJ/mol):

| isomer | ΔH relative to the lowest isomer listed (kJ/mol) |
| --- | --- |
| CO[C@H]1C[C@H]1Br | 6 |
| CO[C@H]1C[C@@H]1Br | 0 |

C9H18NP (±0.9 kJ/mol):

| isomer | ΔH relative to the lowest isomer listed (kJ/mol) |
| --- | --- |
| CN(/C=C\P(C)C)CC1CC1 | 18 |
| CN(/C=C/P(C)C)CC1CC1 | 0 |